Bond lengths and angles, computed (gas phase, atoms numbered as in the SMILES, hydrogens last):

Cc1ncc(/N=C/[C@H]2C[C@H]2N(C)C)[nH]1

| bond | length (Å) |
| --- | --- |
| C1-C2 | 1.486 |
| C2:N3 | 1.315 |
| N3:C4 | 1.377 |
| C4:C5 | 1.373 |
| C5-N6 | 1.389 |
| N6=C7 | 1.279 |
| C7-C8 | 1.465 |
| C8-C9 | 1.519 |
| C9-C10 | 1.488 |
| C10-N11 | 1.431 |
| N11-C12 | 1.453 |
| N11-C13 | 1.454 |
| C5:N14 | 1.377 |
| N14:C2 | 1.360 |
| C10-C8 | 1.514 |
| C1-H15 | 1.090 |
| C1-H16 | 1.090 |
| C1-H17 | 1.085 |
| C4-H18 | 1.076 |
| C7-H19 | 1.091 |
| C8-H20 | 1.080 |
| C9-H21 | 1.080 |
| C9-H22 | 1.079 |
| C10-H23 | 1.091 |
| C12-H24 | 1.100 |
| C12-H25 | 1.088 |
| C12-H26 | 1.089 |
| C13-H27 | 1.100 |
| C13-H28 | 1.089 |
| C13-H29 | 1.089 |
| N14-H30 | 1.004 |

| angle | value (degrees) |
| --- | --- |
| C1-C2-N3 | 125.7 |
| C1-C2-N14 | 123.4 |
| N3-C2-N14 | 110.9 |
| C2-N3-C4 | 105.9 |
| N3-C4-C5 | 110.3 |
| C4-C5-N6 | 136.7 |
| C4-C5-N14 | 104.8 |
| N6-C5-N14 | 118.5 |
| C5-N6-C7 | 118.0 |
| N6-C7-C8 | 120.8 |
| C7-C8-C9 | 118.5 |
| C7-C8-C10 | 119.1 |
| C9-C8-C10 | 58.8 |
| C8-C9-C10 | 60.5 |

Cc1ncc(/N=N/[C@H]2C[C@H](C(F)F)[C@@]3(CO)NCNC[C@@H]23)s1

| bond | length (Å) |
| --- | --- |
| C1-C2 | 1.491 |
| C2:N3 | 1.308 |
| N3:C4 | 1.366 |
| C4:C5 | 1.370 |
| C5-N6 | 1.405 |
| N6=N7 | 1.250 |
| N7-C8 | 1.469 |
| C8-C9 | 1.520 |
| C9-C10 | 1.537 |
| C10-C11 | 1.508 |
| C11-F12 | 1.366 |
| C11-F13 | 1.363 |
| C10-C14 | 1.563 |
| C14-C15 | 1.527 |
| C15-O16 | 1.426 |
| C14-N17 | 1.472 |
| N17-C18 | 1.462 |
| C18-N19 | 1.450 |
| N19-C20 | 1.457 |
| C20-C21 | 1.530 |
| C5:S22 | 1.721 |
| S22:C2 | 1.726 |
| C21-C8 | 1.536 |
| C21-C14 | 1.553 |
| C1-H23 | 1.088 |
| C1-H24 | 1.089 |
| C1-H25 | 1.086 |
| C4-H26 | 1.078 |
| C8-H27 | 1.092 |
| C9-H28 | 1.092 |
| C9-H29 | 1.086 |
| C10-H30 | 1.092 |
| C11-H31 | 1.086 |
| C15-H32 | 1.093 |
| C15-H33 | 1.088 |
| O16-H34 | 0.958 |
| N17-H35 | 1.011 |
| C18-H36 | 1.088 |
| C18-H37 | 1.091 |
| N19-H38 | 1.013 |
| C20-H39 | 1.093 |
| C20-H40 | 1.090 |
| C21-H41 | 1.092 |

| angle | value (degrees) |
| --- | --- |
| C1-C2-N3 | 123.6 |
| C1-C2-S22 | 121.7 |
| N3-C2-S22 | 114.7 |
| C2-N3-C4 | 111.1 |
| N3-C4-C5 | 115.2 |
| C4-C5-N6 | 132.1 |
| C4-C5-S22 | 109.8 |
| N6-C5-S22 | 118.1 |
| C5-N6-N7 | 113.2 |
| N6-N7-C8 | 114.3 |
| N7-C8-C9 | 116.7 |
| N7-C8-C21 | 110.5 |
| C9-C8-C21 | 102.6 |
| C8-C9-C10 | 105.4 |

Cc1ncc(/N=N/[C@H]2C[C@@H](C(F)F)[C@]3(CO)NCNC[C@@H]23)s1

| bond | length (Å) |
| --- | --- |
| C1-C2 | 1.491 |
| C2:N3 | 1.305 |
| N3:C4 | 1.368 |
| C4:C5 | 1.365 |
| C5-N6 | 1.391 |
| N6=N7 | 1.251 |
| N7-C8 | 1.460 |
| C8-C9 | 1.551 |
| C9-C10 | 1.547 |
| C10-C11 | 1.506 |
| C11-F12 | 1.359 |
| C11-F13 | 1.367 |
| C10-C14 | 1.537 |
| C14-C15 | 1.542 |
| C15-O16 | 1.412 |
| C14-N17 | 1.466 |
| N17-C18 | 1.457 |
| C18-N19 | 1.463 |
| N19-C20 | 1.466 |
| C20-C21 | 1.514 |
| C5:S22 | 1.732 |
| S22:C2 | 1.734 |
| C21-C8 | 1.528 |
| C21-C14 | 1.535 |
| C1-H23 | 1.088 |
| C1-H24 | 1.090 |
| C1-H25 | 1.086 |
| C4-H26 | 1.078 |
| C8-H27 | 1.091 |
| C9-H28 | 1.091 |
| C9-H29 | 1.086 |
| C10-H30 | 1.094 |
| C11-H31 | 1.087 |
| C15-H32 | 1.087 |
| C15-H33 | 1.093 |
| O16-H34 | 0.968 |
| N17-H35 | 1.013 |
| C18-H36 | 1.088 |
| C18-H37 | 1.097 |
| N19-H38 | 1.012 |
| C20-H39 | 1.097 |
| C20-H40 | 1.090 |
| C21-H41 | 1.096 |

| angle | value (degrees) |
| --- | --- |
| C1-C2-N3 | 123.4 |
| C1-C2-S22 | 121.1 |
| N3-C2-S22 | 115.5 |
| C2-N3-C4 | 110.5 |
| N3-C4-C5 | 115.6 |
| C4-C5-N6 | 124.9 |
| C4-C5-S22 | 110.1 |
| N6-C5-S22 | 125.0 |
| C5-N6-N7 | 113.4 |
| N6-N7-C8 | 112.9 |
| N7-C8-C9 | 110.4 |
| N7-C8-C21 | 110.1 |
| C9-C8-C21 | 102.6 |
| C8-C9-C10 | 107.0 |

Cc1ncc(NC(=O)Nc2cccnn2)[nH]1

| bond | length (Å) |
| --- | --- |
| C1-C2 | 1.486 |
| C2:N3 | 1.312 |
| N3:C4 | 1.380 |
| C4:C5 | 1.365 |
| C5-N6 | 1.394 |
| N6-C7 | 1.346 |
| C7=O8 | 1.224 |
| C7-N9 | 1.400 |
| N9-C10 | 1.379 |
| C10:C11 | 1.409 |
| C11:C12 | 1.366 |
| C12:C13 | 1.403 |
| C13:N14 | 1.319 |
| N14:N15 | 1.337 |
| C5:N16 | 1.368 |
| N16:C2 | 1.366 |
| N15:C10 | 1.328 |
| C1-H17 | 1.086 |
| C1-H18 | 1.090 |
| C1-H19 | 1.090 |
| C4-H20 | 1.075 |
| N6-H21 | 1.018 |
| N9-H22 | 1.005 |
| C11-H23 | 1.081 |
| C12-H24 | 1.080 |
| C13-H25 | 1.080 |
| N16-H26 | 1.007 |

| angle | value (degrees) |
| --- | --- |
| C1-C2-N3 | 126.0 |
| C1-C2-N16 | 122.8 |
| N3-C2-N16 | 111.3 |
| C2-N3-C4 | 106.0 |
| N3-C4-C5 | 109.4 |
| C4-C5-N6 | 130.6 |
| C4-C5-N16 | 106.4 |
| N6-C5-N16 | 123.0 |
| C5-N6-C7 | 123.7 |
| N6-C7-O8 | 125.7 |
| N6-C7-N9 | 116.3 |
| O8-C7-N9 | 118.1 |
| C7-N9-C10 | 131.7 |
| N9-C10-C11 | 118.7 |

Cc1ncc(NN)c(O)c1[N+](=O)[O-]

| bond | length (Å) |
| --- | --- |
| C1-C2 | 1.501 |
| C2:N3 | 1.325 |
| N3:C4 | 1.343 |
| C4:C5 | 1.382 |
| C5-N6 | 1.386 |
| N6-N7 | 1.407 |
| C5:C8 | 1.407 |
| C8-O9 | 1.335 |
| C8:C10 | 1.399 |
| C10-N11 | 1.451 |
| N11=O12 | 1.244 |
| N11-O13 | 1.214 |
| C10:C2 | 1.417 |
| C1-H14 | 1.085 |
| C1-H15 | 1.088 |
| C1-H16 | 1.088 |
| C4-H17 | 1.081 |
| N6-H18 | 1.006 |
| N7-H19 | 1.015 |
| N7-H20 | 1.011 |
| O9-H21 | 0.978 |

| angle | value (degrees) |
| --- | --- |
| C1-C2-N3 | 115.4 |
| C1-C2-C10 | 124.9 |
| N3-C2-C10 | 119.7 |
| C2-N3-C4 | 120.0 |
| N3-C4-C5 | 124.4 |
| C4-C5-N6 | 124.7 |
| C4-C5-C8 | 117.2 |
| N6-C5-C8 | 118.1 |
| C5-N6-N7 | 119.5 |
| C5-C8-O9 | 116.1 |
| C5-C8-C10 | 118.1 |
| O9-C8-C10 | 125.8 |
| C8-C10-N11 | 118.3 |
| C8-C10-C2 | 120.7 |